Proton affinities of CSN1CC(C2CC2)CC1=O (calculated, isolated molecules, 298.15 K, ±0.5 kcal/mol):

ion formed	atom	proton affinity (kcal/mol)
CSN1CC(C2CC2)CC1=[OH+]	O	218.4
C[SH+]N1CC(C2CC2)CC1=O	S	202.2